**Bonds broken and formed (computed, isolated molecules, 298.15 K, bond dissociation enthalpies in kJ/mol, ±2 kJ/mol)**

CC(N)N + N -> NC(N)N + C
Broken: C-C in CC(N)N 348.7, N-H in N 448.6
Formed: C-N in NC(N)N 357.5, C-H in C 438.0
ΔH = 797.3 - 795.5 = 1.8 kJ/mol

C#Cc1ccc2cc(C(C)(C)C)oc2c1 + C -> C#CC + CC(C)(C)c1cc2ccccc2o1
Broken: C-C in C#Cc1ccc2cc(C(C)(C)C)oc2c1 586.7, C-H in C 438.0
Formed: C-C in C#CC 528.0, C-H in CC(C)(C)c1cc2ccccc2o1 473.0
ΔH = 1024.7 - 1001.0 = 23.7 kJ/mol